Conformers, calculated (gas phase, atoms numbered as in the SMILES, hydrogens last, ±0.1 kcal/mol)

C=C(C)C/N=C/P(C)C:

conformer: shape, ΔE (kcal/mol)
1: C1-C2-C4-N5 122°; C2-C4-N5-C6 -122°; N5-C6-P7-C8 -125°, 0.00
2: C1-C2-C4-N5 -120°; C2-C4-N5-C6 123°; N5-C6-P7-C8 127°, 0.00
3: C1-C2-C4-N5 -123°; C2-C4-N5-C6 120°; N5-C6-P7-C8 -23°, 0.18
4: C1-C2-C4-N5 6°; C2-C4-N5-C6 -117°; N5-C6-P7-C8 -21°, 0.32
5: C1-C2-C4-N5 5°; C2-C4-N5-C6 -117°; N5-C6-P7-C8 23°, 0.39

C=C(C)C/N=C\P(C)C:

1: C1-C2-C4-N5 2°; C2-C4-N5-C6 -109°; N5-C6-P7-C8 73°, 0.00
2: C1-C2-C4-N5 122°; C2-C4-N5-C6 -100°; N5-C6-P7-C8 -159°, 0.20
3: C1-C2-C4-N5 -129°; C2-C4-N5-C6 114°; N5-C6-P7-C8 -85°, 0.20
4: C1-C2-C4-N5 121°; C2-C4-N5-C6 -141°; N5-C6-P7-C8 -72°, 0.28

C=C(C)C/N=C\[S@](C)=O:

1: C1-C2-C4-N5 -3°; C2-C4-N5-C6 107°; N5-C6-S7-C8 -89°, 0.00
2: C1-C2-C4-N5 -125°; C2-C4-N5-C6 105°; N5-C6-S7-C8 -96°, 0.02
3: C1-C2-C4-N5 120°; C2-C4-N5-C6 -138°; N5-C6-S7-C8 -86°, 0.59
4: C1-C2-C4-N5 0°; C2-C4-N5-C6 -138°; N5-C6-S7-C8 -87°, 0.88
5: C1-C2-C4-N5 -121°; C2-C4-N5-C6 -121°; N5-C6-S7-C8 -91°, 1.12